Conformers (calculated, isolated molecules, atoms numbered as in the SMILES, hydrogens last, ±0.1 kcal/mol)

COc1ccc([C@@H]2N[C@H]2S)cc1

conformer	shape	ΔE (kcal/mol)
1	C1-O2-C3-C4 0°; C5-C6-C7-N8 11°; N8-C9-S10-H21 -80°	0.00
2	C1-O2-C3-C4 179°; C5-C6-C7-N8 -169°; N8-C9-S10-H21 136°	1.37
3	C1-O2-C3-C4 180°; C5-C6-C7-N8 16°; N8-C9-S10-H21 137°	1.42
4	C1-O2-C3-C4 180°; C5-C6-C7-N8 123°; N8-C9-S10-H21 158°	3.59
5	C1-O2-C3-C4 -180°; C5-C6-C7-N8 -57°; N8-C9-S10-H21 158°	3.59

Fc1ccc(CC[C@@H](Cl)Br)cc1

conformer	shape	ΔE (kcal/mol)
1	C4-C5-C6-C7 73°; C5-C6-C7-C8 58°; C6-C7-C8-Cl9 63°	0.00
2	C4-C5-C6-C7 91°; C5-C6-C7-C8 -177°; C6-C7-C8-Cl9 -60°	0.94
3	C4-C5-C6-C7 86°; C5-C6-C7-C8 176°; C6-C7-C8-Cl9 64°	1.06
4	C4-C5-C6-C7 71°; C5-C6-C7-C8 65°; C6-C7-C8-Cl9 -73°	2.75
5	C4-C5-C6-C7 109°; C5-C6-C7-C8 -66°; C6-C7-C8-Cl9 -49°	2.80